Reaction thermochemistry (calculated, isolated molecules, 298.15 K, machine-learned potential, ±1.1 kcal/mol)

reaction: type; heat of reaction (kcal/mol); Gibbs energy of reaction (kcal/mol); log10 K
- Cc1ocnc1OC12NCCCC1CCCC2B(O)O + O[N+](=O)[O-] → Cc1oc([N+](=O)[O-])nc1OC12NCCCC1CCCC2B(O)O + O: nitration of the aromatic ring with nitric acid; -14.3; -13.8; 10.1
- Cc1ocnc1OC12NCCCC1CCCC2B(O)O + ClCl → Cc1oc(Cl)nc1OC12NCCCC1CCCC2B(O)O + Cl: chlorination of the aromatic ring; -19.7; -19.9; 14.6
- Cc1ocnc1OC12NCCCC1CCCC2B(O)O + ClCl → Cc1ocnc1OC12NCCCC1C(Cl)CCC2B(O)O + Cl: chlorination of a saturated carbon; -19.0; -19.3; 14.1
- Cc1ocnc1OC12NCCCC1CCCC2B(O)O + ClCl → Cc1ocnc1OC12NCCCC1CCCC2(Cl)B(O)O + Cl: chlorination of a saturated carbon; -28.4; -27.3; 20.0
- Cc1onc(F)c1CC1CCC1CC(=O)c1cnn[nH]1 + CO → COC(O)(CC1CCC1Cc1c(F)noc1C)c1cnn[nH]1: addition of methanol to the carbonyl group; -3.2; 9.3; -6.8
- Cc1onc(F)c1CC1CCC1CC(=O)c1cnn[nH]1 + ClCl → Cc1onc(F)c1CC1CCC1(Cl)CC(=O)c1cnn[nH]1 + Cl: chlorination of a saturated carbon; -29.4; -28.4; 20.8
- Cc1onc(F)c1CC1CCC1CC(=O)c1cnn[nH]1 + [H][H] → Cc1onc(F)c1CC1CCC1CC(O)c1cnn[nH]1: hydrogenation of the C=O bond; -10.6; -2.1; 1.5
- Cc1onc(F)c1CC1CCC1CC(=O)c1cnn[nH]1 + O[N+](=O)[O-] → Cc1onc(F)c1CC1CCC1CC(=O)c1[nH]nnc1[N+](=O)[O-] + O: nitration of the aromatic ring with nitric acid; -18.4; -16.4; 12.0
- Cc1onc(F)c1CC1CCC1CC(=O)c1cnn[nH]1 + ClCl → Cc1onc(F)c1C(Cl)C1CCC1CC(=O)c1cnn[nH]1 + Cl: chlorination of a saturated carbon; -26.5; -26.4; 19.3
- Cc1onc(F)c1CC1CCC1CC(=O)c1cnn[nH]1 + [H][H] → Cc1onc(F)c1CC(C)C(C)CC(=O)c1cnn[nH]1: opening of the four-membered ring with hydrogen; -28.8; -22.3; 16.3
- Cc1onc(F)c1CC1CCC1CC(=O)c1cnn[nH]1 + O → Cc1onc(F)c1CC1CCC1CC(O)(O)c1cnn[nH]1: hydration of the carbonyl group; -0.1; 10.8; -7.9
- Cc1onc(F)c1CC1CCC1CC(=O)c1cnn[nH]1 + ClCl → Cc1onc(F)c1CC1CCC1CC(=O)c1[nH]nnc1Cl + Cl: chlorination of the aromatic ring; -23.9; -23.8; 17.5